Molecules in contact (computed, gas phase, best geometry found, against the relaxed molecules far apart, from a machine-learned potential, ±0.004 eV):

pair: interaction energy (eV)
[Cl-] with O=CC=O: -0.921
c1cnc[nH]1 with FF: -0.091

7
[Cl-] and O=CC=O, interaction energy -0.921 eV
Cl -1.0990 -0.5700 1.8641
O -0.2470 -1.1888 -1.3650
C -0.4072 -0.1999 -0.6779
C 0.7160 0.3603 0.1541
O 0.9492 1.5522 0.1746
H -1.2994 0.4372 -0.7403
H 1.3875 -0.3910 0.5906

11
c1cnc[nH]1 and FF, interaction energy -0.091 eV
C 0.9278 -0.9313 -1.0211
C 0.7134 -0.6302 0.2935
N -0.2908 0.3034 0.4163
C -0.6765 0.5607 -0.8097
N 0.0292 -0.1604 -1.7191
H 1.6113 -1.5994 -1.5104
H 1.2181 -1.0258 1.1564
H -1.4504 1.2514 -1.0946
H -0.0841 -0.1345 -2.7148
F -0.8709 1.0169 2.8197
F -1.1270 1.3494 4.1840